Computed binding of pairs of molecules (gas phase, best geometry found, against the relaxed molecules far apart, machine-learned potential, ±0.1 kcal/mol):

pair,binding energy (kcal/mol),closest contact
CP(C)C=N with CC,2.0,H···H 2.46 Å
CO/C=C(/C)O with COC,3.8,H···H 2.67 Å
C[P@@H]C1CC1 with CF,2.3,H···F 2.56 Å
COC[SiH2]OC with c1ccsc1,2.6,O···H 2.73 Å
[F-] with CNC,20.6,F···H 1.55 Å
CO[C@@H]1C[C@@H]1Br with COC=O,4.5,O···H 2.42 Å
C[P@@H]C#N with CC(C)=O,5.2,H···O 2.48 Å
N#C[C@@H](N)CCl with N,6.8,H···N 2.20 Å